## Reaction thermochemistry (calculated, isolated molecules, 298.15 K, ±3 kJ/mol)

reaction                                                                                                          type                                             reaction enthalpy (kJ/mol)
2-dimethylphosphinothiophene, CP(C)c1cccs1 + chlorine, ClCl -> CP(CCl)c1cccs1 + hydrogen chloride, Cl             chlorination of a saturated carbon               -109
2-dimethylphosphinothiophene, CP(C)c1cccs1 + nitric acid, O[N+](=O)[O-] -> CP(C)c1ccc([N+](=O)[O-])s1 + water, O  nitration of the aromatic ring with nitric acid  -110
2-dimethylphosphinothiophene, CP(C)c1cccs1 + chlorine, ClCl -> CP(C)c1ccc(Cl)s1 + hydrogen chloride, Cl           chlorination of the aromatic ring                -107
2-dimethylphosphinothiophene, CP(C)c1cccs1 + chlorine, ClCl -> CP(C)c1sccc1Cl + hydrogen chloride, Cl             chlorination of the aromatic ring                -116
COC(=O)C1CCCC(O)O1 + water, O -> methanol, CO + O=C(O)C1CCCC(O)O1                                                 hydrolysis of the C(=O)-O bond                   16
COC(=O)C1CCCC(O)O1 + chlorine, ClCl -> O=C(OCCl)C1CCCC(O)O1 + hydrogen chloride, Cl                               chlorination of a saturated carbon               -109
COC(=O)C1CCCC(O)O1 -> COC(=O)C1CCC=CO1 + water, O                                                                 loss of water                                    60
COC(=O)C1CCCC(O)O1 + chlorine, ClCl -> COC(=O)C1(Cl)CCCC(O)O1 + hydrogen chloride, Cl                             chlorination of a saturated carbon               -124